## Computed vibrations (isolated molecules, harmonic)

### C#C[C@@H]1CN(O)CCO1, C6H9NO2

Vibrational wavenumbers, cm⁻¹: 112, 133, 182, 257, 281, 332, 363, 406, 436, 470, 514, 558, 608, 649, 679, 836, 878, 921, 985, 1009, 1039, 1080, 1119, 1136, 1147, 1210, 1242, 1271, 1302, 1315, 1368, 1372, 1378, 1406, 1414, 1492, 1500, 1511, 2187, 2996, 3004, 3015, 3016, 3107, 3118, 3128, 3465, 3829
Zero-point energy: 4.016 eV
Entropy at 298.15 K (vibrations below 60 cm^-1 counted as 60): 374.6 J/(mol K)
Rotational constants (GHz): 3.045, 1.184, 0.898

### C#CC[C@@H]1N[C@H]1F, C5H6FN

Vibrational wavenumbers, cm⁻¹: 82, 132, 251, 304, 329, 390, 532, 638, 649, 669, 788, 853, 938, 958, 987, 1049, 1102, 1148, 1168, 1235, 1268, 1304, 1340, 1372, 1479, 1492, 2177, 3047, 3088, 3173, 3191, 3460, 3505
Zero-point energy: 2.734 eV
Entropy at 298.15 K (vibrations below 60 cm^-1 counted as 60): 344.0 J/(mol K)
Rotational constants (GHz): 5.628, 1.645, 1.505

### CO[C@@H](N)N(C(=O)CCl)[C@@H]1C[C@@H](/C=N/O)N[C@H]1Cl, C9H16Cl2N4O3

Vibrational wavenumbers, cm⁻¹: 13, 42, 44, 62, 72, 92, 92, 115, 134, 160, 182, 194, 200, 218, 240, 252, 300, 324, 343, 374, 395, 409, 423, 437, 458, 486, 510, 588, 613, 645, 662, 699, 727, 764, 805, 815, 833, 889, 903, 931, 934, 948, 977, 981, 1003, 1044, 1060, 1086, 1109, 1132, 1154, 1164, 1177, 1186, 1194, 1230, 1247, 1263, 1274, 1283, 1291, 1304, 1318, 1336, 1368, 1382, 1392, 1404, 1437, 1440, 1459, 1467, 1477, 1488, 1495, 1500, 1525, 1680, 1708, 1718, 3014, 3023, 3078, 3102, 3105, 3112, 3120, 3136, 3153, 3159, 3180, 3187, 3435, 3549, 3585, 3842
Zero-point energy: 7.430 eV
Entropy at 298.15 K (vibrations below 60 cm^-1 counted as 60): 596.5 J/(mol K)
Rotational constants (GHz): 0.566, 0.212, 0.176

### CO[C@@H](N)N(C(=O)CCl)[C@@H]1C[C@H](/C=N\O)N[C@@H]1Cl, C9H16Cl2N4O3

Vibrational wavenumbers, cm⁻¹: 14, 32, 55, 60, 68, 79, 97, 101, 136, 160, 174, 184, 205, 230, 241, 247, 262, 310, 332, 353, 386, 410, 421, 428, 498, 513, 537, 571, 582, 601, 622, 639, 687, 708, 796, 810, 821, 860, 884, 900, 916, 941, 948, 1013, 1017, 1046, 1062, 1095, 1125, 1146, 1153, 1172, 1179, 1188, 1211, 1231, 1253, 1280, 1285, 1291, 1295, 1313, 1327, 1338, 1355, 1359, 1384, 1403, 1410, 1422, 1462, 1467, 1483, 1496, 1503, 1510, 1520, 1642, 1705, 1717, 3001, 3042, 3053, 3062, 3089, 3098, 3116, 3153, 3174, 3179, 3182, 3194, 3522, 3604, 3619, 3845
Zero-point energy: 7.415 eV
Entropy at 298.15 K (vibrations below 60 cm^-1 counted as 60): 601.2 J/(mol K)
Rotational constants (GHz): 0.555, 0.230, 0.203